# Conformers (calculated, isolated molecules, atoms numbered as in the SMILES, hydrogens last, ±0.1 kcal/mol)

## O=C(O)[C@H]1[C@H]2CCCC[C@@H]2CC[C@H]1C(=O)O

conformer: shape | relative energy (kcal/mol)
1: O1-C2-O3-H17 -2°; O1-C2-C4-C5 -78°; C12-C13-C14-O15 124°; C13-C14-O16-H34 180°; C2 on C4 axial; C6 on C5 equatorial; C9 on C10 equatorial; C14 on C13 equatorial; C4 on C5 equatorial; C11 on C10 equatorial | 0.00
2: O1-C2-O3-H17 -3°; O1-C2-C4-C5 -35°; C12-C13-C14-O15 18°; C13-C14-O16-H34 -177°; C2 on C4 axial; C6 on C5 equatorial; C9 on C10 equatorial; C14 on C13 equatorial; C4 on C5 equatorial; C11 on C10 equatorial | 0.87
3: O1-C2-O3-H17 2°; O1-C2-C4-C5 122°; C12-C13-C14-O15 -134°; C13-C14-O16-H34 176°; C2 on C4 axial; C6 on C5 equatorial; C9 on C10 equatorial; C14 on C13 equatorial; C4 on C5 equatorial; C11 on C10 equatorial | 3.06

## O=C(O)[C@H]1[C@@H]2CCCC[C@H]2CC[C@H]1C(=O)O

1: O1-C2-O3-H17 -2°; O1-C2-C4-C5 6°; C12-C13-C14-O15 125°; C13-C14-O16-H34 -179°; C2 on C4 equatorial; C6 on C5 equatorial; C9 on C10 equatorial; C14 on C13 axial; C4 on C5 equatorial; C11 on C10 equatorial | 0.00
2: O1-C2-O3-H17 -3°; O1-C2-C4-C5 -34°; C12-C13-C14-O15 -126°; C13-C14-O16-H34 177°; C2 on C4 equatorial; C6 on C5 equatorial; C9 on C10 equatorial; C14 on C13 axial; C4 on C5 equatorial; C11 on C10 equatorial | 1.12
3: O1-C2-O3-H17 -1°; O1-C2-C4-C5 -97°; C12-C13-C14-O15 153°; C13-C14-O16-H34 -178° | 4.21
4: O1-C2-O3-H17 0°; O1-C2-C4-C5 -98°; C12-C13-C14-O15 -20°; C13-C14-O16-H34 179° | 4.23
5: O1-C2-O3-H17 172°; O1-C2-C4-C5 119°; C12-C13-C14-O15 117°; C13-C14-O16-H34 -1°; C2 on C4 equatorial; C6 on C5 equatorial; C9 on C10 equatorial; C14 on C13 axial; C4 on C5 equatorial; C11 on C10 equatorial; hydrogen bond O3-H···O15 1.79 Å | 5.05

## CC[C@]1(N)CC[C@](Cl)(CO)N1

1: C1-C2-C3-N4 -64°; C2-C3-N4-H17 57°; C6-C7-C9-O10 -180°; C7-C9-O10-H25 -63° | 0.00
2: C1-C2-C3-N4 176°; C2-C3-N4-H17 53°; C6-C7-C9-O10 -60°; C7-C9-O10-H25 -49° | 0.48
3: C1-C2-C3-N4 -178°; C2-C3-N4-H17 -171°; C6-C7-C9-O10 -61°; C7-C9-O10-H25 -50° | 0.67
4: C1-C2-C3-N4 -61°; C2-C3-N4-H17 -172°; C6-C7-C9-O10 -60°; C7-C9-O10-H25 -49° | 0.74
5: C1-C2-C3-N4 -60°; C2-C3-N4-H17 63°; C6-C7-C9-O10 -59°; C7-C9-O10-H25 -51° | 1.94

## COC(=O)[C@H]1CO[C@H]2C[C@H](N)C[C@@H](P(C)C)[C@]21C#N

1: C1-O2-C3-O4 5°; O2-C3-C5-C6 36°; C9-C10-N11-H30 61°; C12-C13-P14-C15 21°; O7 on C8 axial; N11 on C10 equatorial; P14 on C13 axial; C18 on C17 axial; C5 on C17 equatorial | 0.00
2: C1-O2-C3-O4 -3°; O2-C3-C5-C6 97°; C9-C10-N11-H30 177°; C12-C13-P14-C15 -161° | 1.59
3: C1-O2-C3-O4 -3°; O2-C3-C5-C6 97°; C9-C10-N11-H30 -57°; C12-C13-P14-C15 -60° | 3.16
4: C1-O2-C3-O4 4°; O2-C3-C5-C6 -163°; C9-C10-N11-H30 60°; C12-C13-P14-C15 -33°; O7 on C8 axial; N11 on C10 equatorial; P14 on C13 axial; C18 on C17 axial; C5 on C17 equatorial | 3.37
5: C1-O2-C3-O4 6°; O2-C3-C5-C6 -6°; C9-C10-N11-H30 169°; C12-C13-P14-C15 -163° | 4.04